Distorted molecules, calculated positions (Å) and forces (eV/Å, ±0.009). Atoms in the order of the SMILES, hydrogens last

CC(=O)Oc1ccc(S(C)(=O)=O)[nH]1

Energy above the relaxed shape: 4.168 eV

atom x y z Fx Fy Fz
C1 3.121 -2.117 -2.118 -5.846 6.473 -2.756
C2 2.181 -1.373 -1.109 0.480 -0.092 -3.899
O3 2.376 -1.258 0.029 0.186 0.116 2.674
O4 1.103 -0.678 -1.807 6.331 -5.218 -2.797
C5 0.313 0.003 -1.165 -6.239 4.802 -0.379
C6 -0.783 0.743 -1.761 1.714 -0.944 1.241
C7 -1.422 1.389 -0.741 -1.719 0.776 1.630
C8 -0.854 0.996 0.486 2.106 -0.142 -2.480
S9 -1.159 1.326 2.094 -11.193 7.626 -2.253
C10 -2.387 0.187 2.554 -1.063 3.648 4.753
O11 -0.177 1.305 3.010 7.020 -1.367 4.165
O12 -2.007 2.669 2.178 2.941 -4.325 -1.361
N13 0.281 0.231 0.095 1.451 -0.353 7.800
H14 2.449 -2.750 -2.637 0.113 -0.898 -0.881
H15 3.848 -2.466 -1.609 4.822 -2.864 3.201
H16 3.467 -1.204 -2.765 -0.511 -2.032 0.741
H17 -1.045 0.804 -2.766 -0.080 -0.083 -1.444
H18 -2.285 2.072 -0.824 0.656 -0.616 0.093
H19 -3.277 0.308 2.060 -1.625 -0.096 -1.886
H20 -2.755 0.449 3.710 1.515 -0.490 -2.816
H21 -1.907 -0.673 2.564 1.397 -4.647 -0.092
H22 1.022 -0.063 0.912 -2.454 0.725 -3.253

COC(=O)N1C[C@@H]1S(C)(=O)=O

Energy above the relaxed shape: 3.673 eV

atom x y z Fx Fy Fz
C1 -1.930 -2.007 1.609 2.600 3.256 -0.019
O2 -0.512 -1.248 1.730 -3.219 -2.746 -4.424
C3 -0.129 -1.193 0.316 7.788 3.868 15.705
O4 -0.578 -1.374 -0.641 -8.485 -3.773 -12.777
N5 1.169 -0.730 0.386 0.737 -1.143 -0.609
C6 1.620 0.295 1.196 1.467 2.909 1.999
C7 1.469 0.454 -0.298 3.153 2.445 -1.913
S8 0.236 1.710 -0.850 2.106 -5.524 5.309
C9 -0.101 1.095 -2.401 -3.452 0.502 0.707
O10 1.077 2.821 -0.903 0.504 3.302 -0.852
O11 -0.804 1.542 0.171 0.015 0.962 -2.299
H12 -1.897 -2.941 1.164 0.630 -1.474 -1.419
H13 -2.595 -1.301 1.139 -0.237 -0.042 0.056
H14 -2.043 -2.157 2.604 -1.179 -0.176 2.900
H15 0.946 1.003 1.752 0.326 -1.333 -0.413
H16 2.647 0.206 1.689 -1.481 -0.064 -0.991
H17 2.468 0.689 -0.976 -2.461 -1.353 1.614
H18 -0.629 0.125 -2.261 0.651 0.696 -0.330
H19 -0.875 1.886 -2.513 0.031 -0.474 -1.738
H20 0.745 1.132 -3.038 0.506 0.165 -0.507

COc1ccc(/C=C\C=C\CCO)cc1

Energy above the relaxed shape: 0.376 eV

atom x y z Fx Fy Fz
C1 -3.440 1.707 -3.974 -0.002 -0.024 -0.019
O2 -2.301 2.116 -3.243 0.005 0.004 0.002
C3 -2.104 1.530 -2.034 0.000 -0.006 0.035
C4 -0.979 1.956 -1.325 -0.007 -0.020 0.005
C5 -0.689 1.412 -0.087 -0.006 0.018 -0.028
C6 -1.507 0.427 0.484 0.095 0.025 -0.070
C7 -1.235 -0.175 1.796 5.135 1.198 -3.524
C8 -0.036 -0.516 2.309 0.077 0.027 -0.113
C9 1.249 -0.451 1.637 -0.016 -0.002 0.043
C10 2.408 -0.746 2.246 0.035 -0.013 0.017
C11 3.736 -0.785 1.560 -0.030 -0.031 0.008
C12 4.176 -2.226 1.311 -0.026 0.009 0.036
O13 3.308 -2.897 0.419 0.012 -0.012 -0.015
C14 -2.644 0.041 -0.224 0.026 0.011 0.029
C15 -2.947 0.572 -1.475 0.010 0.021 -0.016
H16 -4.359 1.925 -3.428 -0.008 0.007 0.004
H17 -3.423 2.276 -4.897 0.001 0.000 0.002
H18 -3.399 0.640 -4.203 0.000 0.016 0.000
H19 -0.353 2.721 -1.761 -0.001 0.006 0.000
H20 0.167 1.780 0.463 -0.006 -0.009 -0.007
H21 -2.004 -0.356 2.330 -5.300 -1.249 3.673
H22 -0.022 -0.928 3.312 -0.010 0.003 0.002
H23 1.266 -0.173 0.589 -0.002 0.001 -0.015
H24 2.388 -1.032 3.296 -0.001 0.005 -0.019
H25 4.494 -0.291 2.170 0.020 0.016 0.019
H26 3.679 -0.266 0.603 0.002 0.008 -0.024
H27 4.243 -2.762 2.264 0.005 0.009 -0.016
H28 5.159 -2.243 0.846 0.027 -0.002 -0.015
H29 2.410 -2.762 0.734 -0.016 0.003 0.011
H30 -3.305 -0.702 0.203 -0.014 -0.017 -0.003
H31 -3.831 0.235 -1.993 -0.008 -0.004 -0.003

CC(=O)C[C@@H](Br)CCc1cccs1

Energy above the relaxed shape: 1.661 eV

atom x y z Fx Fy Fz
C1 -0.677 2.628 -3.976 1.448 2.070 -2.225
C2 -1.201 1.624 -3.032 1.529 0.530 -0.421
O3 -2.092 0.926 -3.384 -1.810 -1.578 0.040
C4 -0.531 1.481 -1.677 -0.043 3.243 -0.512
C5 -0.320 0.115 -1.282 -4.320 -2.551 2.653
Br6 0.880 -0.736 -2.338 2.386 -1.249 -1.834
C7 0.025 -0.015 0.226 -4.695 -3.093 -1.130
C8 0.045 -1.511 0.726 2.621 0.476 -2.219
C9 0.331 -1.526 2.178 1.728 -1.075 -0.474
C10 1.521 -1.882 2.768 0.996 -0.208 -0.989
C11 1.536 -1.858 4.167 1.010 -0.583 0.761
C12 0.360 -1.550 4.678 -4.142 1.926 0.655
S13 -0.815 -1.169 3.328 -0.017 -0.104 2.525
H14 -1.322 2.778 -4.901 0.538 -0.528 1.362
H15 0.366 2.326 -4.403 -1.644 0.453 1.103
H16 -0.585 3.650 -3.512 0.201 -1.022 -0.266
H17 -1.257 2.014 -1.026 0.463 -0.423 0.128
H18 0.426 2.062 -1.637 -0.749 -0.358 -0.124
H19 -1.318 -0.494 -1.507 1.810 1.390 0.694
H20 0.881 0.464 0.354 3.949 1.880 1.074
H21 -0.776 0.452 0.821 0.271 0.267 -0.381
H22 -0.875 -2.019 0.460 -0.213 0.067 0.025
H23 0.922 -2.045 0.102 -1.902 0.939 1.657
H24 2.431 -2.171 2.260 -0.290 0.037 -0.497
H25 2.341 -2.125 4.844 0.203 0.079 -0.509
H26 -0.014 -1.298 5.701 0.669 -0.582 -1.096

C=C/C=C\CN

Energy above the relaxed shape: 1.370 eV

atom x y z Fx Fy Fz
C1 -2.177 -0.805 1.667 -1.540 -2.163 1.680
C2 -1.043 -0.601 1.015 1.602 -1.786 -1.667
C3 -0.650 0.711 0.564 -0.409 1.013 0.863
C4 0.429 1.071 -0.116 1.453 -2.830 -1.447
C5 1.452 -0.005 -0.738 1.359 5.117 5.999
N6 1.655 0.291 -2.038 -2.093 -2.369 -6.540
H7 -2.444 -1.921 1.981 0.322 2.754 -0.646
H8 -2.834 0.047 2.000 0.724 -1.143 -0.419
H9 -0.388 -1.508 0.653 -1.446 1.812 0.990
H10 -1.284 1.524 0.920 -0.089 -0.163 -0.064
H11 0.616 2.071 -0.408 0.136 0.799 -0.121
H12 2.443 0.347 -0.238 -1.319 -0.889 -0.268
H13 1.232 -0.920 -0.314 -0.515 -2.375 0.054
H14 2.360 -0.351 -2.465 -0.434 0.856 0.568
H15 0.747 -0.080 -2.571 2.248 1.367 1.019

O=C1OC[C@@H](c2ccco2)[C@H]1c1ccco1

Energy above the relaxed shape: 6.002 eV

atom x y z Fx Fy Fz
O1 -3.115 0.773 -0.135 7.542 -0.437 -2.843
C2 -1.916 0.673 -0.730 -8.569 3.225 -1.767
O3 -1.596 1.740 -1.838 0.513 -3.006 4.016
C4 -0.295 1.258 -2.360 -1.582 2.472 -0.665
C5 0.260 0.190 -1.483 -2.035 -2.917 -3.929
C6 1.047 0.671 -0.425 -1.723 6.779 0.788
C7 1.056 2.002 0.137 3.324 -6.495 1.931
C8 2.046 1.865 1.270 -2.912 5.215 -1.504
C9 2.595 0.743 1.262 0.012 -7.435 -1.873
O10 1.756 -0.169 0.116 5.844 -1.590 5.043
C11 -1.108 -0.555 -1.019 0.689 1.874 0.796
C12 -0.980 -1.217 0.297 3.442 -4.066 -8.701
C13 -1.145 -0.994 1.515 -2.095 1.385 5.707
C14 -0.652 -2.132 2.293 -1.725 1.393 2.783
C15 -0.271 -2.963 1.387 4.765 -3.943 -4.539
O16 -0.211 -2.498 -0.012 -2.898 1.878 5.210
H17 0.305 2.188 -2.533 -0.152 -1.094 0.364
H18 -0.638 0.894 -3.299 0.501 -0.636 -1.022
H19 0.769 -0.564 -2.200 -0.209 1.150 1.553
H20 0.596 2.797 -0.207 -2.173 3.677 -1.360
H21 2.395 2.571 2.021 -0.432 0.332 -0.443
H22 3.207 0.104 1.853 0.235 -0.144 0.052
H23 -1.533 -1.160 -1.894 0.420 0.827 1.509
H24 -1.818 -0.191 1.786 0.392 0.065 0.552
H25 -0.706 -2.417 3.399 0.052 0.943 -1.886
H26 0.411 -3.845 1.456 -1.225 0.551 0.230

CS(=O)(=O)[C@@H](Cl)CCC(F)(F)F

Energy above the relaxed shape: 0.322 eV

atom x y z Fx Fy Fz
C1 1.937 -2.135 1.369 1.068 0.814 0.358
S2 1.532 -0.432 1.220 1.374 2.112 1.662
O3 2.521 0.236 0.394 -0.761 -0.838 0.196
O4 1.304 0.159 2.545 -0.024 -1.275 -1.722
C5 0.002 -0.413 0.308 0.833 0.866 -1.230
Cl6 -1.195 -1.349 1.103 -0.920 -0.616 0.489
C7 -0.370 1.052 0.152 0.368 1.345 -1.014
C8 -1.647 1.312 -0.674 -0.568 -0.260 0.620
C9 -1.555 0.953 -2.138 0.579 0.684 0.944
F10 -2.634 1.326 -2.791 -0.929 -0.010 -0.382
F11 -0.533 1.570 -2.704 0.881 0.683 -0.466
F12 -1.346 -0.333 -2.348 -0.263 -1.168 -0.050
H13 1.177 -2.602 1.917 -0.954 -0.678 0.937
H14 2.903 -2.173 1.895 -0.417 0.038 -0.241
H15 1.998 -2.570 0.404 0.224 -0.282 -0.941
H16 0.223 -0.832 -0.678 -0.022 -0.174 0.270
H17 0.486 1.655 -0.305 -0.931 -1.127 0.500
H18 -0.510 1.477 1.136 -0.160 0.048 0.325
H19 -2.495 0.732 -0.248 0.459 0.449 -0.274
H20 -1.906 2.388 -0.631 0.164 -0.612 0.019

FC(F)(F)c1ccc(/C=C\C=C/[SiH3])cc1

Energy above the relaxed shape: 4.071 eV

atom x y z Fx Fy Fz
F1 -3.310 3.398 1.601 0.487 -0.952 -0.293
C2 -3.616 2.123 1.854 -4.526 2.506 2.999
F3 -3.701 1.989 3.183 -1.001 1.336 2.230
F4 -4.849 1.913 1.368 -0.863 0.705 -0.379
C5 -2.877 1.049 1.568 9.431 5.516 -11.267
C6 -1.765 1.581 0.250 -1.254 -1.549 1.727
C7 -0.870 0.676 -0.307 -1.279 1.875 0.624
C8 -0.817 -0.646 0.142 -0.605 -1.461 1.137
C9 0.108 -1.638 -0.425 -0.084 -0.022 0.029
C10 1.393 -1.447 -0.781 0.009 0.022 -0.031
C11 2.162 -0.230 -0.588 -0.020 0.019 0.012
C12 3.398 -0.006 -1.080 0.009 0.011 0.003
Si13 4.432 -1.110 -2.160 0.017 0.008 0.006
C14 -1.710 -1.047 1.144 1.622 -0.131 -1.549
C15 -2.599 -0.148 1.709 -1.786 -6.529 4.124
H16 -1.799 2.600 -0.106 -0.126 0.058 0.100
H17 -0.228 0.991 -1.117 0.010 0.082 -0.032
H18 -0.303 -2.634 -0.545 0.021 0.014 0.011
H19 1.916 -2.290 -1.213 0.005 -0.004 -0.007
H20 1.701 0.537 0.025 0.011 0.000 -0.004
H21 3.843 0.951 -0.822 -0.006 -0.005 -0.007
H22 5.829 -1.058 -1.688 -0.004 -0.002 -0.003
H23 3.969 -2.509 -2.130 -0.005 -0.011 -0.003
H24 4.399 -0.634 -3.558 -0.002 0.000 0.005
H25 -1.693 -2.072 1.489 -0.074 0.112 0.032
H26 -3.270 -0.464 2.494 0.013 -1.595 0.532